Reaction enthalpies from bond strengths (computed, isolated molecules, 298.15 K, bond dissociation enthalpies in kcal/mol, ±0.5 kcal/mol)

CC(=O)C=CCC(C)C + Br → CC(C)CC=CBr + CC=O: ΔH 13.6 kcal/mol
  broken: C-C in CC(=O)C=CCC(C)C 96.8, Br-H in Br 87.2
  formed: C-Br in CC(C)CC=CBr 81.3, C-H in CC=O 89.1

CC(=O)C=CCO + CCl → CCO + CC(=O)C=CCl: ΔH 0.0 kcal/mol
  broken: C-C in CC(=O)C=CCO 97.4, C-Cl in CCl 83.6
  formed: C-C in CCO 87.0, C-Cl in CC(=O)C=CCl 94.0